Bond lengths and angles, calculated (gas phase, atoms numbered as in the SMILES, hydrogens last):

C[C@]1([N+](=O)[O-])CC[C@@H]1C(F)(F)F:

bond: length (Å)
- C1-C2: 1.514
- C2-N3: 1.504
- N3=O4: 1.220
- N3-O5: 1.221
- C2-C6: 1.540
- C6-C7: 1.547
- C7-C8: 1.544
- C8-C9: 1.503
- C9-F10: 1.341
- C9-F11: 1.334
- C9-F12: 1.339
- C8-C2: 1.540
- C1-H13: 1.088
- C1-H14: 1.087
- C1-H15: 1.088
- C6-H16: 1.086
- C6-H17: 1.087
- C7-H18: 1.085
- C7-H19: 1.087
- C8-H20: 1.088

angle: value (degrees)
- C1-C2-N3: 107.4
- C1-C2-C6: 114.6
- C1-C2-C8: 118.0
- N3-C2-C6: 113.4
- N3-C2-C8: 114.0
- C6-C2-C8: 88.8
- C2-N3-O4: 118.4
- C2-N3-O5: 116.0
- O4-N3-O5: 125.6
- C2-C6-C7: 88.2
- C6-C7-C8: 88.4
- C7-C8-C9: 118.4
- C7-C8-C2: 88.3
- C9-C8-C2: 120.5

C[C@]1([N+](=O)[O-])CCC[C@](Cl)([C@](O)(CSc2ccccc2)[N+](=O)[O-])C1:

bond: length (Å)
- C1-C2: 1.525
- C2-N3: 1.532
- N3=O4: 1.219
- N3-O5: 1.220
- C2-C6: 1.521
- C6-C7: 1.521
- C7-C8: 1.522
- C8-C9: 1.528
- C9-Cl10: 1.799
- C9-C11: 1.558
- C11-O12: 1.371
- C11-C13: 1.528
- C13-S14: 1.815
- S14-C15: 1.776
- C15:C16: 1.395
- C16:C17: 1.388
- C17:C18: 1.392
- C18:C19: 1.389
- C19:C20: 1.391
- C11-N21: 1.563
- N21=O22: 1.218
- N21-O23: 1.217
- C9-C24: 1.535
- C24-C2: 1.528
- C20:C15: 1.392
- C1-H25: 1.090
- C1-H26: 1.088
- C1-H27: 1.087
- C6-H28: 1.088
- C6-H29: 1.094
- C7-H30: 1.089
- C7-H31: 1.090
- C8-H32: 1.090
- C8-H33: 1.093
- O12-H34: 0.970
- C13-H35: 1.089
- C13-H36: 1.085
- C16-H37: 1.082
- C17-H38: 1.081
- C18-H39: 1.081
- C19-H40: 1.080
- C20-H41: 1.081
- C24-H42: 1.089
- C24-H43: 1.089

angle: value (degrees)
- C1-C2-N3: 104.1
- C1-C2-C6: 111.0
- C1-C2-C24: 109.5
- N3-C2-C6: 110.5
- N3-C2-C24: 109.5
- C6-C2-C24: 111.9
- C2-N3-O4: 118.6
- C2-N3-O5: 116.4
- O4-N3-O5: 124.9
- C2-C6-C7: 113.5
- C6-C7-C8: 111.1
- C7-C8-C9: 112.1
- C8-C9-Cl10: 108.5
- C8-C9-C11: 110.6

C[C@]1([Si](C)(C)C)[C@H](CN)[C@H]([Si](C)(C)C)[C@@]2(Br)CCS[C@H]21:

bond: length (Å)
- C1-C2: 1.540
- C2-Si3: 1.925
- Si3-C4: 1.876
- Si3-C5: 1.871
- Si3-C6: 1.880
- C2-C7: 1.565
- C7-C8: 1.529
- C8-N9: 1.458
- C7-C10: 1.552
- C10-Si11: 1.897
- Si11-C12: 1.873
- Si11-C13: 1.870
- Si11-C14: 1.869
- C10-C15: 1.536
- C15-Br16: 2.000
- C15-C17: 1.526
- C17-C18: 1.518
- C18-S19: 1.817
- S19-C20: 1.829
- C20-C2: 1.546
- C20-C15: 1.546
- C1-H21: 1.092
- C1-H22: 1.091
- C1-H23: 1.089
- C4-H24: 1.089
- C4-H25: 1.091
- C4-H26: 1.093
- C5-H27: 1.089
- C5-H28: 1.093
- C5-H29: 1.090
- C6-H30: 1.091
- C6-H31: 1.092
- C6-H32: 1.091
- C7-H33: 1.093
- C8-H34: 1.099
- C8-H35: 1.092
- N9-H36: 1.012
- N9-H37: 1.012
- C10-H38: 1.100
- C12-H39: 1.091
- C12-H40: 1.091
- C12-H41: 1.092
- C13-H42: 1.089
- C13-H43: 1.090
- C13-H44: 1.093
- C14-H45: 1.092
- C14-H46: 1.091
- C14-H47: 1.091
- C17-H48: 1.089
- C17-H49: 1.089
- C18-H50: 1.088
- C18-H51: 1.088
- C20-H52: 1.088

angle: value (degrees)
- C1-C2-Si3: 104.3
- C1-C2-C7: 113.5
- C1-C2-C20: 108.3
- Si3-C2-C7: 110.3
- Si3-C2-C20: 118.7
- C7-C2-C20: 102.2
- C2-Si3-C4: 118.7
- C2-Si3-C5: 111.1
- C2-Si3-C6: 106.5
- C4-Si3-C5: 107.3
- C4-Si3-C6: 105.6
- C5-Si3-C6: 107.0
- C2-C7-C8: 115.7
- C2-C7-C10: 103.8

C[C@]1([Si](C)(C)C)C[C@@H](F)SS1:

bond: length (Å)
- C1-C2: 1.530
- C2-Si3: 1.912
- Si3-C4: 1.866
- Si3-C5: 1.865
- Si3-C6: 1.868
- C2-C7: 1.535
- C7-C8: 1.540
- C8-F9: 1.387
- C8-S10: 1.801
- S10-S11: 2.067
- S11-C2: 1.821
- C1-H12: 1.089
- C1-H13: 1.092
- C1-H14: 1.091
- C4-H15: 1.091
- C4-H16: 1.090
- C4-H17: 1.091
- C5-H18: 1.092
- C5-H19: 1.090
- C5-H20: 1.090
- C6-H21: 1.090
- C6-H22: 1.091
- C6-H23: 1.091
- C7-H24: 1.092
- C7-H25: 1.090
- C8-H26: 1.089

angle: value (degrees)
- C1-C2-Si3: 111.0
- C1-C2-C7: 111.6
- C1-C2-S11: 111.4
- Si3-C2-C7: 110.9
- Si3-C2-S11: 107.3
- C7-C2-S11: 104.3
- C2-Si3-C4: 108.7
- C2-Si3-C5: 110.5
- C2-Si3-C6: 107.5
- C4-Si3-C5: 109.9
- C4-Si3-C6: 110.4
- C5-Si3-C6: 109.8
- C2-C7-C8: 114.1
- C7-C8-F9: 108.3